Conformers of O[C@H]1C=CC2=CC=C[C@@H]21, computed (gas phase, atoms numbered as in the SMILES, hydrogens last, ±0.1 kcal/mol)

conformer	shape	ΔE (kcal/mol)
1	H10-O1-C2-C3 -55°	0.00
2	H10-O1-C2-C3 76°	0.74